Isomers (calculated, isolated molecules, 298.15 K)

C15H20N2O3 (±0.9 kcal/mol)

isomer	enthalpy above the lowest of these (kcal/mol)
NC(=O)[C@@H]1CC[C@H](CCO)[C@H]1Cc1ccc(C=O)nc1	0.0
O=C(O[C@@H]1CCOCN1)c1ccnc2c1CCCCC2	11.2
O=C(O[C@@]12CCCC[C@H]1CCOCC2)c1cccnn1	33.9

C8H12O3 (±0.2 kcal/mol)

isomer	enthalpy above the lowest of these (kcal/mol)
C=C[C@@H](O)CC(=O)C[C@H]1CO1	0.0
C=C[C@@H](O)CC(=O)C[C@@H]1CO1	0.1